# Reaction enthalpies from bond strengths, calculated (gas phase, 298.15 K, bond dissociation enthalpies in kcal/mol, ±0.4 kcal/mol)

CNC1CC1OC + [H][H] (hydrogen) → COC1CC1 (methoxycyclopropane) + CN (methylamine); broken C-N in CNC1CC1OC 92.9, H-H in [H][H] (hydrogen) 104.1; formed C-H in COC1CC1 (methoxycyclopropane) 108.8, N-H in CN (methylamine) 99.5; ΔH 197.0 - 208.3 = -11.3 kcal/mol